## Reaction enthalpies from bond strengths, computed (isolated molecules, 298.15 K, bond dissociation enthalpies in kJ/mol, from a machine-learned potential, ±2 kJ/mol)

N#CC1CC(N)CO1 + hydrogen chloride, Cl -> NC1COC(Cl)C1 + hydrogen cyanide, C#N: ΔH 24 kJ/mol
  broken: C-C in N#CC1CC(N)CO1 470, Cl-H in hydrogen chloride, Cl 431
  formed: C-Cl in NC1COC(Cl)C1 349, C-H in hydrogen cyanide, C#N 528

N#CC1CC(O)CO1 + hydrogen bromide, Br -> OC1COC(Br)C1 + hydrogen cyanide, C#N: ΔH 14 kJ/mol
  broken: C-C in N#CC1CC(O)CO1 467, Br-H in hydrogen bromide, Br 365
  formed: C-Br in OC1COC(Br)C1 290, C-H in hydrogen cyanide, C#N 528